**Computed electron affinities of radicals (isolated molecules, 298.15 K, from a machine-learned potential, ±0.02 eV)**

radical	anion	electron affinity (eV)
[CH2]C(=O)c1nc[nH]n1	[CH2-]C(=O)c1nc[nH]n1	1.895
[CH2]C(=O)c1ncc(C)o1	[CH2-]C(=O)c1ncc(C)o1	2.102
[CH2]C(=O)c1ncc(C(O)c2ccc3ncsc3c2)[nH]1	[CH2-]C(=O)c1ncc(C(O)c2ccc3ncsc3c2)[nH]1	2.395
[CH2]C(=O)c1nccc2nc[nH]c12	[CH2-]C(=O)c1nccc2nc[nH]c12	2.475
CC(=O)c1ncc(C([O])c2ccc3ncsc3c2)[nH]1	CC(=O)c1ncc(C([O-])c2ccc3ncsc3c2)[nH]1	3.327
CC(=O)C1=NC=C(C(O)c2ccc3ncsc3c2)[N]1	CC(=O)c1ncc(C(O)c2ccc3ncsc3c2)[n-]1	3.511
CC(=O)c1nccc2c1[N]C=N2	CC(=O)c1nccc2nc[n-]c12	3.759
CC(=O)C1=N[N]C=N1	CC(=O)c1nc[n-]n1	3.958